# Reaction thermochemistry (calculated, isolated molecules, 298.15 K, ±0.7 kcal/mol)

reaction	type	reaction enthalpy (kcal/mol)
C=C(C)C(CP(C)C)N=O + C=CC=C (1,3-butadiene) -> CP(C)CC(N=O)C1(C)CC=CCC1	Diels-Alder reaction with 1,3-butadiene	-36.7
C=C(C)C(CP(C)C)N=O + BrBr (bromine) -> CP(C)CC(N=O)C(C)(Br)CBr	addition of bromine to the C=C bond	-25.1
C=C(C)C(CP(C)C)N=O + O (water) -> CP(C)CC(N=O)C(C)(C)O	addition of water to the C=C bond	-12.7
C=C(C)C(CP(C)C)N=O + Cl (hydrogen chloride) -> CC(CCl)C(CP(C)C)N=O	addition of hydrogen chloride to the C=C bond	-12.8
C=C(C)C(Cc1ccc(C#N)cc1)N=O + ClCl (chlorine) -> C=C(C)C(Cc1ccc(C#N)c(Cl)c1)N=O + Cl (hydrogen chloride)	chlorination of the aromatic ring	-27.3
C=C(C)C(Cc1ccc(C#N)cc1)N=O + BrBr (bromine) -> CC(Br)(CBr)C(Cc1ccc(C#N)cc1)N=O	addition of bromine to the C=C bond	-25.8
C=C(C)C(Cc1ccc(C#N)cc1)N=O + Cl (hydrogen chloride) -> CC(C)(Cl)C(Cc1ccc(C#N)cc1)N=O	addition of hydrogen chloride to the C=C bond	-16.8
C=C(C)C(Cc1ccc(C#N)cc1)N=O + O[N+](=O)[O-] (nitric acid) -> C=C(C)C(Cc1ccc(C#N)cc1[N+](=O)[O-])N=O + O (water)	nitration of the aromatic ring with nitric acid	-25.5
C=C(C)CC(N=O)NC(C)=O + C (methane) -> C=C(C)CC(N=O)NC=O + CC (ethane)	exchange of groups with methane	9.3
C=C(C)CC(N=O)NC(C)=O + ClCl (chlorine) -> C=C(C)C(Cl)C(N=O)NC(C)=O + Cl (hydrogen chloride)	chlorination of a saturated carbon	-28.3
C=C(C)CC(N=O)NC(C)=O + ClCl (chlorine) -> C=C(CCl)CC(N=O)NC(C)=O + Cl (hydrogen chloride)	chlorination of a saturated carbon	-28.1
C=C(C)CC(N=O)NC(C)=O + Br (hydrogen bromide) -> CC(=O)NC(CC(C)CBr)N=O	addition of hydrogen bromide to the C=C bond	-15.0